# Proton affinities (calculated, isolated molecules, 298.15 K, from a machine-learned potential, ±0.5 kcal/mol)

## C[Si](C)(C)CC(=S)C1CC1

{"ion_formed": "C[Si](C)(C)CC(=[SH+])C1CC1", "atom": "S", "proton_affinity_kcal_per_mol": 217.4}

## C[Si](C)(C)CC(=S)c1ccco1

{"ion_formed": "C[Si](C)(C)CC(=[SH+])c1ccco1", "atom": "S", "proton_affinity_kcal_per_mol": 219.8}

## Cc1ccc(CC(F)=S)cc1

{"ion_formed": "Cc1ccc(CC(F)=[SH+])cc1", "atom": "S", "proton_affinity_kcal_per_mol": 192.6}

## Cc1ccc(CC=S)cc1

{"ion_formed": "Cc1ccc(CC=[SH+])cc1", "atom": "S", "proton_affinity_kcal_per_mol": 201.7}